Isomers, computed (gas phase, 298.15 K)

C17H29NO2S2Si (±0.3 kcal/mol)

isomer: enthalpy above the lowest of these (kcal/mol)
C[Si](C)(C)[C@@H]1S[C@H]2CCCCC[C@@]23[C@@H](/C=N\O)CC[C@]3(C=O)S1: 9.9
C[Si](C)(C)[C@@H]1S[C@H]2CCCCC[C@@]23[C@@H](/C=N/O)CC[C@@]3(C=O)S1: 4.6
C[Si](C)(C)[C@@H]1S[C@@H]2CCCCC[C@@]23[C@H](/C=N\O)CC[C@]3(C=O)S1: 0.6
C[Si](C)(C)[C@@H]1S[C@@H]2CCCCC[C@@]23[C@@H](/C=N\O)CC[C@@]3(C=O)S1: 0.0

C6H10O5S (±0.2 kcal/mol)

CS(=O)(=O)CC(=O)/C=C(/O)CO: 5.3
CS(=O)(=O)CC(=O)/C=C(\O)CO: 0.0

C9H13BO4 (±0.2 kcal/mol)

OB(O)C[C@@H](O)[C@H](O)c1ccccc1: 3.3
OB(O)C[C@@H](O)[C@@H](O)c1ccccc1: 0.0

C8H15FO2Si (±0.5 kcal/mol)

C[Si](C)(C)C(=O)/C=C/[C@@H](O)CF: 31.2
C[Si](C)(C)/C=C/C(=O)OCCF: 14.2
C[Si](C)(C)CC(=O)C(=O)CCF: 8.9
C[Si](C)(C)[C@@H]1COC(=O)[C@H]1CF: 0.0

C13H11NO4 (±0.8 kcal/mol)

O=C[C@@H](Cc1ccco1)c1ccc([N+](=O)[O-])cc1: 93.6
CC(=O)Cc1ccc(-c2ccc([N+](=O)[O-])cc2)o1: 81.9
O=C(COc1ccccc1)O/N=C\c1ccco1: 73.6
CC(=O)OCC(=O)C(=O)Cc1ccc(C#N)cc1: 19.5
N#Cc1ccc(CC(=O)C(=O)CCC(=O)O)cc1: 8.3
COC(=O)c1ccc2ccc(OC(C)=O)cc2n1: 0.0

C14H11Cl (±0.2 kcal/mol)

Clc1cccc(/C=C\c2ccccc2)c1: 2.9
Clc1cccc(/C=C/c2ccccc2)c1: 0.0